Computed isomers (gas phase, 298.15 K)

**C8H15N (±0.19 kcal/mol)**

isomer: relative enthalpy (kcal/mol)
N[C@H]1CC[C@@H](C2CC2)C1: 0.0
N[C@H]1CC[C@H](C2CC2)C1: 0.1

**C7H5NO2S (±0.5 kcal/mol)**

O=[N+]([O-])C=C=Cc1cccs1: 0.0
O=[N+]([O-])CC#Cc1cccs1: 0.9

**C13H16N2O (±0.3 kcal/mol)**

COc1ccc(CN(C)/C=C/CC#N)cc1: 0.0
COc1ccc(CN(C)/C=C\CC#N)cc1: 4.4

**C5H5ClO (±0.17 kcal/mol)**

C#CC[C@H]1O[C@@H]1Cl: 0.0
C#CC[C@H]1O[C@H]1Cl: 0.0

**C15H16O (±0.7 kcal/mol)**

O[C@H](CCc1ccccc1)c1ccccc1: 0.0
CCc1ccccc1[C@H](O)c1ccccc1: 0.7
OCCC(c1ccccc1)c1ccccc1: 3.6
CC(=O)C[C@@H]1C=C[C@@H](c2ccccc2)C=C1: 19.3
C=C[C@H](C#CC)OC/C=C/c1ccccc1: 76.9

**C5H5NO3S (±0.5 kcal/mol)**

O=C(O)c1nc(CO)cs1: 0.0
N#CCC(=O)OC(=O)CS: 9.7
CC(=O)Oc1cc(S)on1: 40.4
COC(=O)c1cc(S)on1: 42.3
CSc1ccc([N+](=O)[O-])o1: 91.9

**C6H9NOS (±0.19 kcal/mol)**

CC#C[C@H]1N[C@@H]1[S@](C)=O: 0.0
CC#C[C@H]1N[C@@H]1[S@@](C)=O: 0.8
CC#C[C@H]1N[C@H]1[S@@](C)=O: 1.7
CC#C[C@H]1N[C@H]1[S@](C)=O: 2.9

**C9H19NO2S (±0.2 kcal/mol)**

CO/C(C[S@](C)=O)=N/CC(C)(C)C: 0.0
CO/C(C[S@](C)=O)=N\CC(C)(C)C: 3.2